Calculated positions (bohr) and forces (hartree/bohr, ±0.00018), distorted molecules. Atoms in the order of the SMILES, hydrogens last

CSCOC(=O)/C=C/c1ccco1:

Energy above the relaxed shape: 0.0659 hartree

{"atoms": ["C", "S", "C", "O", "C", "O", "C", "C", "C", "C", "C", "C", "O", "H", "H", "H", "H", "H", "H", "H", "H", "H", "H"],
 "positions": [[0.572, -8.192, 3.007], [3.047, -8.102, 0.92], [1.816, -6.002, -1.327], [1.655, -3.663, -0.175], [0.546, -1.869, -1.839], [0.01, -2.343, -3.915], [0.368, 0.621, -0.503], [-0.407, 2.528, -1.806], [-1.025, 5.09, -0.682], [-1.964, 7.184, -1.895], [-1.887, 9.057, 0.24], [-0.706, 7.919, 2.209], [-0.189, 5.407, 1.662], [-1.28, -8.964, 2.215], [0.267, -6.533, 3.971], [1.03, -9.609, 4.786], [-0.126, -6.728, -1.966], [3.157, -6.014, -2.906], [1.071, 0.76, 1.424], [-1.187, 2.33, -3.705], [-2.514, 7.366, -3.571], [-2.517, 11.016, -0.055], [-0.327, 8.451, 4.187]],
 "forces": [[-0.0365, -0.0845, 0.0496], [0.0343, -0.0189, -0.0106], [-0.0194, -0.0327, -0.0149], [-0.0236, 0.0452, -0.0201], [0.0365, 0.0083, 0.0852], [-0.0188, -0.012, -0.0566], [0.0276, -0.054, 0.0183], [-0.0561, 0.0799, -0.0154], [0.024, -0.0493, -0.0598], [0.0543, -0.0084, 0.202], [0.0008, 0.0002, -0.0413], [-0.0066, -0.0022, 0.019], [-0.0099, 0.0332, 0.0113], [0.025, 0.0123, 0.0063], [-0.0094, 0.0442, 0.0145], [-0.0049, 0.0298, -0.0498], [0.0276, 0.0136, 0.0053], [-0.0066, 0.0015, 0.0003], [-0.0049, -0.002, -0.0045], [0.0092, -0.0046, 0.0025], [-0.0467, 0.0146, -0.1351], [0.0061, -0.0128, 0.0128], [-0.0019, -0.0012, -0.0191]]}

Bond to hydrogen, length, relaxed length, force on H away from its neighbour:
C1–H14 2.157 2.056 -0.0282
C1–H15 1.943 2.051 0.0464
C1–H16 2.320 2.054 -0.0574
C3–H17 2.170 2.058 -0.0308
C3–H18 2.072 2.055 -0.0045
C7–H19 2.056 2.040 -0.0060
C8–H20 2.062 2.046 -0.0053
C10–H21 1.773 2.033 0.1437
C11–H22 2.079 2.030 -0.0157
C12–H23 2.083 2.029 -0.0188

C[Si](C)(C)NC(=S)NN:

Energy above the relaxed shape: 0.0065 hartree

{"atoms": ["C", "Si", "C", "C", "N", "C", "S", "N", "N", "H", "H", "H", "H", "H", "H", "H", "H", "H", "H", "H", "H", "H"],
 "positions": [[2.017, -4.011, -0.597], [1.477, -0.686, -1.218], [4.284, 1.262, -0.652], [0.359, -0.186, -4.551], [-1.14, 0.525, 0.59], [-1.343, 0.68, 3.054], [0.935, -0.306, 5.022], [-3.492, 1.642, 3.983], [-5.439, 2.396, 2.385], [3.425, -4.813, -1.877], [0.24, -5.173, -0.89], [2.635, -4.414, 1.362], [3.989, 3.284, -1.016], [5.815, 0.607, -1.914], [5.007, 1.086, 1.248], [0.001, 1.768, -4.911], [1.798, -0.861, -5.886], [-1.398, -1.266, -4.909], [-2.599, 1.279, -0.401], [-3.677, 1.684, 5.885], [-6.977, 1.391, 2.7], [-5.879, 4.223, 2.694]],
 "forces": [[-0.0143, -0.0376, 0.0106], [-0.0162, 0.0195, 0.0027], [0.0168, 0.0058, -0.0082], [-0.0024, -0.0232, 0.0053], [0.0098, -0.004, -0.0446], [0.0128, -0.0082, 0.0198], [-0.0011, 0.0004, 0.005], [-0.0112, 0.0061, 0.0135], [0.0113, 0.0136, -0.0051], [0.0005, 0.0022, -0.0005], [0.0181, 0.0146, 0.0023], [-0.0028, 0.0057, -0.0108], [-0.0014, -0.0055, -0.0009], [-0.0054, 0.0036, 0.0021], [-0.0011, -0.0015, 0.0063], [-0.0022, 0.0141, -0.0039], [-0.0039, 0.0023, 0.0028], [0.0084, 0.0053, 0.0006], [-0.0016, -0.0017, 0.0043], [0.0012, -0.0001, -0.0048], [-0.0173, -0.0154, 0.0036], [0.0023, 0.0038, 0.0]]}

Bond to hydrogen, length, relaxed length, force on H away from its neighbour:
C1–H10 2.065 2.063 -0.0002
C1–H11 2.143 2.061 -0.0232
C1–H12 2.093 2.055 -0.0120
C3–H13 2.076 2.060 -0.0050
C3–H14 2.089 2.065 -0.0064
C3–H15 2.041 2.057 0.0056
C4–H16 2.019 2.062 0.0147
C4–H17 2.076 2.062 -0.0053
C4–H18 2.093 2.061 -0.0099
N5–H19 1.918 1.914 -0.0017
N8–H20 1.911 1.901 -0.0049
N9–H21 1.864 1.911 0.0232
N9–H22 1.904 1.910 0.0031